Enthalpies of homolysis, computed (isolated molecules, 298.15 K, machine-learned potential, ±2 kJ/mol)

CCCC(F)COC

bond  radicals formed                         enthalpy of homolysis (kJ/mol)
C-O   CCCC(F)C[O] + [CH3] (methyl radical)    350.1
C-O   [CH2]C(F)CCC + C[O] (methoxy radical)   359.0
C-C   CCC[CH]F + [CH2]OC                      366.7
C-C   [CH3] (methyl radical) + [CH2]CC(F)COC  375.0
C-C   [CH2]C (ethyl radical) + [CH2]C(F)COC   377.0
C-C   [CH2]CC + COC[CH]F                      385.5
C-H   CCCC(F)[CH]OC + [H] (hydrogen atom)     396.3
C-H   [CH2]OCC(F)CCC + [H] (hydrogen atom)    404.4
C-H   CCC[C](F)COC + [H] (hydrogen atom)      412.7
C-H   C[CH]CC(F)COC + [H] (hydrogen atom)     415.0
C-H   CC[CH]C(F)COC + [H] (hydrogen atom)     420.4
C-H   [CH2]CCC(F)COC + [H] (hydrogen atom)    426.2
C-F   CCC[CH]COC + [F] (fluorine atom)        480.3

ClC1CS1

bond  radicals formed                   enthalpy of homolysis (kJ/mol)
C-Cl  [Cl] (chlorine atom) + [CH]1CS1   348.5
C-H   Cl[C]1CS1 + [H] (hydrogen atom)   415.8
C-H   ClC1[CH]S1 + [H] (hydrogen atom)  416.0

CCc1ccc(C)cc1

bond  radicals formed                            enthalpy of homolysis (kJ/mol)
C-C   [CH3] (methyl radical) + [CH2]c1ccc(C)cc1  323.0
C-H   C[CH]c1ccc(C)cc1 + [H] (hydrogen atom)     365.1
C-H   [CH2]c1ccc(CC)cc1 + [H] (hydrogen atom)    373.4
C-H   [CH2]Cc1ccc(C)cc1 + [H] (hydrogen atom)    425.5
C-C   [CH2]C (ethyl radical) + Cc1cc[c]cc1       427.7
C-C   CCc1cc[c]cc1 + [CH3] (methyl radical)      431.8
C-H   CCc1[c]cc(C)cc1 + [H] (hydrogen atom)      469.9
C-H   CCc1c[c]c(C)cc1 + [H] (hydrogen atom)      469.9

NCCNC(=O)OCO

bond  radicals formed                            enthalpy of homolysis (kJ/mol)
C-C   [CH2]N + [CH2]NC(=O)OCO                    328.1
C-N   [NH2] (amino radical) + [CH2]CNC(=O)OCO    367.9
C-H   N[CH]CNC(=O)OCO + [H] (hydrogen atom)      383.8
C-H   NC[CH]NC(=O)OCO + [H] (hydrogen atom)      388.9
C-O   NCCNC([O])=O + [CH2]O                      390.9
C-H   NCCNC(=O)O[CH]O + [H] (hydrogen atom)      409.0
C-O   NCCN[C]=O + [O]CO                          414.7
C-N   [CH2]CN + [NH]C(=O)OCO                     416.9
N-H   [NH]CCNC(=O)OCO + [H] (hydrogen atom)      419.1
C-O   [CH2]OC(=O)NCCN + [OH] (hydroxyl radical)  423.9
C-N   [NH]CCN + O=[C]OCO                         435.9
O-H   NCCNC(=O)OC[O] + [H] (hydrogen atom)       449.9
N-H   NCC[N]C(=O)OCO + [H] (hydrogen atom)       458.4

N#CCC=CO

bond  radicals formed                       enthalpy of homolysis (kJ/mol)
C-H   N#C[CH]C=CO + [H] (hydrogen atom)     323.6
O-H   N#CCC=C[O] + [H] (hydrogen atom)      352.0
C-C   [CH2]C#N + [CH]=CO                    396.4
C-C   [C]#N + [CH2]C=CO                     434.8
C-H   N#CCC=[C]O + [H] (hydrogen atom)      459.8
C-O   [CH]=CCC#N + [OH] (hydroxyl radical)  460.5
C-H   N#CC[C]=CO + [H] (hydrogen atom)      472.2

C#CCC(C)OC(C)=O

bond  radicals formed                            enthalpy of homolysis (kJ/mol)
C-C   C#C[CH2] + C[CH]OC(C)=O                    326.6
C-H   C#C[CH]C(C)OC(C)=O + [H] (hydrogen atom)   377.8
C-O   C#CC[CH]C + CC([O])=O                      379.8
C-C   C#CC[CH]OC(C)=O + [CH3] (methyl radical)   382.3
C-C   C#CCC(C)O[C]=O + [CH3] (methyl radical)    393.9
C-H   C#CCC(C)OC([CH2])=O + [H] (hydrogen atom)  412.1
C-H   C#CC[C](C)OC(C)=O + [H] (hydrogen atom)    418.6
C-O   C#CCC(C)[O] + C[C]=O (acetyl radical)      421.2
C-H   C#CCC([CH2])OC(C)=O + [H] (hydrogen atom)  432.6
C-C   [C]#C + [CH2]C(C)OC(C)=O                   527.1
C-H   [C]#CCC(C)OC(C)=O + [H] (hydrogen atom)    558.0

CSc1ccc(C=O)s1

bond  radicals formed                           enthalpy of homolysis (kJ/mol)
C-S   [CH3] (methyl radical) + O=Cc1ccc([S])s1  266.4
C-H   CSc1ccc([C]=O)s1 + [H] (hydrogen atom)    377.1
C-S   C[S] + O=Cc1cc[c]s1                       379.9
C-H   [CH2]Sc1ccc(C=O)s1 + [H] (hydrogen atom)  395.8
C-C   CSc1cc[c]s1 + [CH]=O (formyl radical)     433.8
C-H   CSc1c[c]c(C=O)s1 + [H] (hydrogen atom)    484.2
C-H   CSc1[c]cc(C=O)s1 + [H] (hydrogen atom)    487.4

CB(C)CC=O

bond  radicals formed                       enthalpy of homolysis (kJ/mol)
C-C   [CH2]B(C)C + [CH]=O (formyl radical)  327.9
C-H   CB(C)C[C]=O + [H] (hydrogen atom)     369.5
C-H   CB(C)[CH]C=O + [H] (hydrogen atom)    382.5
C-H   [CH2]B(C)CC=O + [H] (hydrogen atom)   401.1
C-B   C[B]C + [CH2]C=O                      404.1
C-B   [CH3] (methyl radical) + C[B]CC=O     434.5